**Calculated effects of one substituent (isolated molecules, 298.15 K, ±0.6 kcal/mol)**

**Bond dissociation enthalpy**

| substituent | molecule | product | bond dissociation enthalpy (kcal/mol) |
| --- | --- | --- | --- |
| carbamoyl | NC(=O)c1c[nH]c2cc(O)ccc12 | NC(=O)c1c[nH]c2cc(O)[c]cc12 + [H] | 113.3 |
| tert-butyl | CC(C)(C)c1c[nH]c2cc(O)ccc12 | CC(C)(C)c1c[nH]c2cc(O)[c]cc12 + [H] | 113.4 |
| cyclopropyl | Oc1ccc2c(C3CC3)c[nH]c2c1 | Oc1[c]cc2c(C3CC3)c[nH]c2c1 + [H] | 113.5 |
| phenyl | Oc1ccc2c(-c3ccccc3)c[nH]c2c1 | Oc1[c]cc2c(-c3ccccc3)c[nH]c2c1 + [H] | 113.5 |
| ethyl | CCc1c[nH]c2cc(O)ccc12 | CCc1c[nH]c2cc(O)[c]cc12 + [H] | 113.5 |
| benzyl | Oc1ccc2c(Cc3ccccc3)c[nH]c2c1 | Oc1[c]cc2c(Cc3ccccc3)c[nH]c2c1 + [H] | 113.5 |
| carboxy | O=C(O)c1c[nH]c2cc(O)ccc12 | O=C(O)c1c[nH]c2cc(O)[c]cc12 + [H] | 113.5 |
| methyl | Cc1c[nH]c2cc(O)ccc12 | Cc1c[nH]c2cc(O)[c]cc12 + [H] | 113.5 |
| H | Oc1ccc2cc[nH]c2c1 | Oc1[c]cc2cc[nH]c2c1 + [H] | 113.5 |
| mercapto | Oc1ccc2c(S)c[nH]c2c1 | Oc1[c]cc2c(S)c[nH]c2c1 + [H] | 113.6 |
| aminomethyl | NCc1c[nH]c2cc(O)ccc12 | NCc1c[nH]c2cc(O)[c]cc12 + [H] | 113.6 |
| ethynyl | C#Cc1c[nH]c2cc(O)ccc12 | C#Cc1c[nH]c2cc(O)[c]cc12 + [H] | 113.6 |
| amino | Nc1c[nH]c2cc(O)ccc12 | Nc1c[nH]c2cc(O)[c]cc12 + [H] | 113.6 |
| acetoxy | CC(=O)Oc1c[nH]c2cc(O)ccc12 | CC(=O)Oc1c[nH]c2cc(O)[c]cc12 + [H] | 113.7 |
| methoxy | COc1c[nH]c2cc(O)ccc12 | COc1c[nH]c2cc(O)[c]cc12 + [H] | 113.7 |
| chloro | Oc1ccc2c(Cl)c[nH]c2c1 | Oc1[c]cc2c(Cl)c[nH]c2c1 + [H] | 113.7 |
| methylsulfonyl | CS(=O)(=O)c1c[nH]c2cc(O)ccc12 | CS(=O)(=O)c1c[nH]c2cc(O)[c]cc12 + [H] | 113.7 |
| acetamido | CC(=O)Nc1c[nH]c2cc(O)ccc12 | CC(=O)Nc1c[nH]c2cc(O)[c]cc12 + [H] | 113.8 |
| fluoro | Oc1ccc2c(F)c[nH]c2c1 | Oc1[c]cc2c(F)c[nH]c2c1 + [H] | 113.8 |
| formyl | O=Cc1c[nH]c2cc(O)ccc12 | O=Cc1c[nH]c2cc(O)[c]cc12 + [H] | 114.9 |

**Deprotonation enthalpy**

| substituent | molecule | product | deprotonation enthalpy (kcal/mol) |
| --- | --- | --- | --- |
| nitro | O=C1CC([N+](=O)[O-])CN1Cc1ccccc1 | O=C1[CH-]C([N+](=O)[O-])CN1Cc1ccccc1 | 352.5 |
| acetoxy | CC(=O)OC1CC(=O)N(Cc2ccccc2)C1 | CC(=O)OC1[CH-]C(=O)N(Cc2ccccc2)C1 | 359.8 |
| acetamido | CC(=O)NC1CC(=O)N(Cc2ccccc2)C1 | CC(=O)NC1[CH-]C(=O)N(Cc2ccccc2)C1 | 360.3 |
| mercapto | O=C1CC(S)CN1Cc1ccccc1 | O=C1[CH-]C(S)CN1Cc1ccccc1 | 361.0 |
| acetyl | CC(=O)C1CC(=O)N(Cc2ccccc2)C1 | CC(=O)C1[CH-]C(=O)N(Cc2ccccc2)C1 | 361.0 |
| hydroxy | O=C1CC(O)CN1Cc1ccccc1 | O=C1[CH-]C(O)CN1Cc1ccccc1 | 361.4 |
| trifluoromethyl | O=C1CC(C(F)(F)F)CN1Cc1ccccc1 | O=C1[CH-]C(C(F)(F)F)CN1Cc1ccccc1 | 361.5 |
| methylthio | CSC1CC(=O)N(Cc2ccccc2)C1 | CSC1[CH-]C(=O)N(Cc2ccccc2)C1 | 361.6 |
| methoxy | COC1CC(=O)N(Cc2ccccc2)C1 | COC1[CH-]C(=O)N(Cc2ccccc2)C1 | 363.4 |
| carboxy | O=C(O)C1CC(=O)N(Cc2ccccc2)C1 | O=C(O)C1[CH-]C(=O)N(Cc2ccccc2)C1 | 364.4 |
| methoxycarbonyl | COC(=O)C1CC(=O)N(Cc2ccccc2)C1 | COC(=O)C1[CH-]C(=O)N(Cc2ccccc2)C1 | 366.0 |
| ethynyl | C#CC1CC(=O)N(Cc2ccccc2)C1 | C#CC1[CH-]C(=O)N(Cc2ccccc2)C1 | 366.9 |
| dimethylamino | CN(C)C1CC(=O)N(Cc2ccccc2)C1 | CN(C)C1[CH-]C(=O)N(Cc2ccccc2)C1 | 367.2 |
| amino | NC1CC(=O)N(Cc2ccccc2)C1 | NC1[CH-]C(=O)N(Cc2ccccc2)C1 | 367.4 |
| aminomethyl | NCC1CC(=O)N(Cc2ccccc2)C1 | NCC1[CH-]C(=O)N(Cc2ccccc2)C1 | 368.5 |
| cyclopropyl | O=C1CC(C2CC2)CN1Cc1ccccc1 | O=C1[CH-]C(C2CC2)CN1Cc1ccccc1 | 370.1 |
| isopropyl | CC(C)C1CC(=O)N(Cc2ccccc2)C1 | CC(C)C1[CH-]C(=O)N(Cc2ccccc2)C1 | 370.2 |
| ethyl | CCC1CC(=O)N(Cc2ccccc2)C1 | CCC1[CH-]C(=O)N(Cc2ccccc2)C1 | 370.5 |
| methyl | CC1CC(=O)N(Cc2ccccc2)C1 | CC1[CH-]C(=O)N(Cc2ccccc2)C1 | 370.9 |
| H | O=C1CCCN1Cc1ccccc1 | O=C1[CH-]CCN1Cc1ccccc1 | 372.5 |

| substituent | molecule | product | deprotonation enthalpy (kcal/mol) |
| --- | --- | --- | --- |
| trifluoromethyl | O=C(O)C(Cc1cccs1)C(F)(F)F | O=C(O)[C-](Cc1cccs1)C(F)(F)F | 346.0 |
| 4-methoxyphenyl | COc1ccc(C(Cc2cccs2)C(=O)O)cc1 | COc1ccc([C-](Cc2cccs2)C(=O)O)cc1 | 350.0 |
| mercapto | O=C(O)C(S)Cc1cccs1 | O=C(O)[C-](S)Cc1cccs1 | 350.6 |
| phenoxy | O=C(O)C(Cc1cccs1)Oc1ccccc1 | O=C(O)[C-](Cc1cccs1)Oc1ccccc1 | 357.0 |
| ethyl | CCC(Cc1cccs1)C(=O)O | CC[C-](Cc1cccs1)C(=O)O | 362.9 |
| H | O=C(O)CCc1cccs1 | O=C(O)[CH-]Cc1cccs1 | 363.0 |